Calculated enthalpies of homolysis (isolated molecules, 298.15 K, from a machine-learned potential, ±0.5 kcal/mol):

C=CNC(C=C)C(C)=O

| bond | radicals formed | enthalpy of homolysis (kcal/mol) |
| --- | --- | --- |
| C-N | vinyl radical ([CH]=C) + C=CC([NH])C(C)=O | 101.8 |
| C-N | C=C[NH] + C=C[CH]C(C)=O | 54.2 |
| C-C | C=CN[CH]C(C)=O + vinyl radical ([CH]=C) | 76.8 |
| C-C | C=C[CH]NC=C + acetyl radical (C[C]=O) | 62.5 |
| C-C | C=CNC([C]=O)C=C + methyl radical ([CH3]) | 86.8 |
| C-H | [CH]=CNC(C=C)C(C)=O + hydrogen atom ([H]) | 112.8 |
| C-H | C=[C]NC(C=C)C(C)=O + hydrogen atom ([H]) | 107.9 |
| N-H | C=C[N]C(C=C)C(C)=O + hydrogen atom ([H]) | 87.5 |
| C-H | C=CN[C](C=C)C(C)=O + hydrogen atom ([H]) | 72.6 |
| C-H | C=[C]C(NC=C)C(C)=O + hydrogen atom ([H]) | 108.8 |
| C-H | [CH]=CC(NC=C)C(C)=O + hydrogen atom ([H]) | 111.6 |
| C-H | [CH2]C(=O)C(C=C)NC=C + hydrogen atom ([H]) | 97.8 |

C=CNC(C=C)C(C)C

| bond | radicals formed | enthalpy of homolysis (kcal/mol) |
| --- | --- | --- |
| C-N | vinyl radical ([CH]=C) + C=CC([NH])C(C)C | 99.1 |
| C-N | C=C[NH] + C=C[CH]C(C)C | 57.3 |
| C-C | C=CN[CH]C(C)C + vinyl radical ([CH]=C) | 91.3 |
| C-C | C=C[CH]NC=C + isopropyl radical (C[CH]C) | 65.3 |
| C-C | C=CNC([CH]C)C=C + methyl radical ([CH3]) | 88.6 |
| C-H | [CH]=CNC(C=C)C(C)C + hydrogen atom ([H]) | 112.5 |
| C-H | C=[C]NC(C=C)C(C)C + hydrogen atom ([H]) | 106.2 |
| N-H | C=C[N]C(C=C)C(C)C + hydrogen atom ([H]) | 84.4 |
| C-H | C=CN[C](C=C)C(C)C + hydrogen atom ([H]) | 78.2 |
| C-H | C=[C]C(NC=C)C(C)C + hydrogen atom ([H]) | 107.7 |
| C-H | [CH]=CC(NC=C)C(C)C + hydrogen atom ([H]) | 111.5 |
| C-H | C=CNC(C=C)[C](C)C + hydrogen atom ([H]) | 97.7 |
| C-H | [CH2]C(C)C(C=C)NC=C + hydrogen atom ([H]) | 101.9 |

C=CNC(C=C)C(F)F

| bond | radicals formed | enthalpy of homolysis (kcal/mol) |
| --- | --- | --- |
| C-N | vinyl radical ([CH]=C) + C=CC([NH])C(F)F | 100.2 |
| C-N | C=C[NH] + C=C[CH]C(F)F | 58.2 |
| C-C | C=CN[CH]C(F)F + vinyl radical ([CH]=C) | 90.0 |
| C-C | C=C[CH]NC=C + F[CH]F | 71.9 |
| C-F | C=CNC([CH]F)C=C + fluorine atom ([F]) | 121.1 |
| C-H | [CH]=CNC(C=C)C(F)F + hydrogen atom ([H]) | 113.6 |
| C-H | C=[C]NC(C=C)C(F)F + hydrogen atom ([H]) | 107.6 |
| N-H | C=C[N]C(C=C)C(F)F + hydrogen atom ([H]) | 85.6 |
| C-H | C=CN[C](C=C)C(F)F + hydrogen atom ([H]) | 79.8 |
| C-H | C=[C]C(NC=C)C(F)F + hydrogen atom ([H]) | 109.1 |
| C-H | [CH]=CC(NC=C)C(F)F + hydrogen atom ([H]) | 111.3 |
| C-H | C=CNC(C=C)[C](F)F + hydrogen atom ([H]) | 102.2 |

C=CNC(C=C)C1CC1

| bond | radicals formed | enthalpy of homolysis (kcal/mol) |
| --- | --- | --- |
| C-N | vinyl radical ([CH]=C) + C=CC([NH])C1CC1 | 99.6 |
| C-N | C=C[NH] + C=C[CH]C1CC1 | 55.9 |
| C-C | C=CN[CH]C1CC1 + vinyl radical ([CH]=C) | 90.6 |
| C-C | C=C[CH]NC=C + [CH]1CC1 | 76.6 |
| C-H | [CH]=CNC(C=C)C1CC1 + hydrogen atom ([H]) | 112.7 |
| C-H | C=[C]NC(C=C)C1CC1 + hydrogen atom ([H]) | 106.4 |
| N-H | C=C[N]C(C=C)C1CC1 + hydrogen atom ([H]) | 85.7 |
| C-H | C=CN[C](C=C)C1CC1 + hydrogen atom ([H]) | 76.1 |
| C-H | C=[C]C(NC=C)C1CC1 + hydrogen atom ([H]) | 107.7 |
| C-H | [CH]=CC(NC=C)C1CC1 + hydrogen atom ([H]) | 111.5 |
| C-H | C=CNC(C=C)[C]1CC1 + hydrogen atom ([H]) | 106.3 |
| C-H | C=CNC(C=C)C1[CH]C1 + hydrogen atom ([H]) | 108.9 |

C=CNC(C=C)C1CCC1

| bond | radicals formed | enthalpy of homolysis (kcal/mol) |
| --- | --- | --- |
| C-N | vinyl radical ([CH]=C) + C=CC([NH])C1CCC1 | 99.7 |
| C-N | C=C[NH] + C=C[CH]C1CCC1 | 57.5 |
| C-C | C=CN[CH]C1CCC1 + vinyl radical ([CH]=C) | 91.0 |
| C-C | C=C[CH]NC=C + [CH]1CCC1 | 68.6 |
| C-H | [CH]=CNC(C=C)C1CCC1 + hydrogen atom ([H]) | 112.6 |
| C-H | C=[C]NC(C=C)C1CCC1 + hydrogen atom ([H]) | 106.7 |
| N-H | C=C[N]C(C=C)C1CCC1 + hydrogen atom ([H]) | 84.7 |
| C-H | C=CN[C](C=C)C1CCC1 + hydrogen atom ([H]) | 77.2 |
| C-H | C=[C]C(NC=C)C1CCC1 + hydrogen atom ([H]) | 108.6 |
| C-H | [CH]=CC(NC=C)C1CCC1 + hydrogen atom ([H]) | 110.9 |
| C-H | C=CNC(C=C)[C]1CCC1 + hydrogen atom ([H]) | 99.1 |
| C-H | C=CNC(C=C)C1[CH]CC1 + hydrogen atom ([H]) | 100.2 |
| C-H | C=CNC(C=C)C1C[CH]C1 + hydrogen atom ([H]) | 99.6 |

C=CNC(C=C)C1CO1

| bond | radicals formed | enthalpy of homolysis (kcal/mol) |
| --- | --- | --- |
| C-N | vinyl radical ([CH]=C) + C=CC([NH])C1CO1 | 100.3 |
| C-N | C=C[NH] + C=C[CH]C1CO1 | 56.7 |
| C-C | C=CN[CH]C1CO1 + vinyl radical ([CH]=C) | 88.3 |
| C-C | C=C[CH]NC=C + [CH]1CO1 | 74.3 |
| C-H | [CH]=CNC(C=C)C1CO1 + hydrogen atom ([H]) | 112.4 |
| C-H | C=[C]NC(C=C)C1CO1 + hydrogen atom ([H]) | 107.0 |
| N-H | C=C[N]C(C=C)C1CO1 + hydrogen atom ([H]) | 86.2 |
| C-H | C=CN[C](C=C)C1CO1 + hydrogen atom ([H]) | 78.3 |
| C-H | C=[C]C(NC=C)C1CO1 + hydrogen atom ([H]) | 108.3 |
| C-H | [CH]=CC(NC=C)C1CO1 + hydrogen atom ([H]) | 110.9 |
| C-H | C=CNC(C=C)[C]1CO1 + hydrogen atom ([H]) | 103.9 |
| C-H | C=CNC(C=C)C1[CH]O1 + hydrogen atom ([H]) | 104.4 |

C=CNC(C=C)CC

| bond | radicals formed | enthalpy of homolysis (kcal/mol) |
| --- | --- | --- |
| C-N | vinyl radical ([CH]=C) + C=CC([NH])CC | 99.7 |
| C-N | C=C[NH] + C=C[CH]CC | 57.8 |
| C-C | C=CN[CH]CC + vinyl radical ([CH]=C) | 91.7 |
| C-C | C=C[CH]NC=C + ethyl radical ([CH2]C) | 66.8 |
| C-C | [CH2]C(C=C)NC=C + methyl radical ([CH3]) | 90.4 |
| C-H | [CH]=CNC(C=C)CC + hydrogen atom ([H]) | 112.7 |
| C-H | C=[C]NC(C=C)CC + hydrogen atom ([H]) | 106.2 |
| N-H | C=C[N]C(C=C)CC + hydrogen atom ([H]) | 84.9 |
| C-H | C=CN[C](C=C)CC + hydrogen atom ([H]) | 77.2 |
| C-H | C=[C]C(CC)NC=C + hydrogen atom ([H]) | 107.8 |
| C-H | [CH]=CC(CC)NC=C + hydrogen atom ([H]) | 111.1 |
| C-H | C=CNC([CH]C)C=C + hydrogen atom ([H]) | 99.6 |
| C-H | [CH2]CC(C=C)NC=C + hydrogen atom ([H]) | 100.5 |

C=CNC(C=C)CC(C)=O

| bond | radicals formed | enthalpy of homolysis (kcal/mol) |
| --- | --- | --- |
| C-N | vinyl radical ([CH]=C) + C=CC([NH])CC(C)=O | 100.0 |
| C-N | C=C[NH] + C=C[CH]CC(C)=O | 58.4 |
| C-C | C=CN[CH]CC(C)=O + vinyl radical ([CH]=C) | 90.3 |
| C-C | C=C[CH]NC=C + [CH2]C(C)=O | 62.6 |
| C-C | [CH2]C(C=C)NC=C + acetyl radical (C[C]=O) | 85.2 |
| C-C | C=CNC(C=C)C[C]=O + methyl radical ([CH3]) | 85.4 |
| C-H | [CH]=CNC(C=C)CC(C)=O + hydrogen atom ([H]) | 112.2 |
| C-H | C=[C]NC(C=C)CC(C)=O + hydrogen atom ([H]) | 106.8 |
| N-H | C=C[N]C(C=C)CC(C)=O + hydrogen atom ([H]) | 86.6 |
| C-H | C=CN[C](C=C)CC(C)=O + hydrogen atom ([H]) | 79.4 |
| C-H | C=[C]C(CC(C)=O)NC=C + hydrogen atom ([H]) | 109.2 |
| C-H | [CH]=CC(CC(C)=O)NC=C + hydrogen atom ([H]) | 111.1 |
| C-H | C=CNC([CH]C(C)=O)C=C + hydrogen atom ([H]) | 93.6 |
| C-H | [CH2]C(=O)CC(C=C)NC=C + hydrogen atom ([H]) | 97.1 |